**Calculated bond lengths and angles of N#C[C@@](N)(Cc1ccccc1)[C@@H]1CO1 (isolated molecules, atoms numbered as in the SMILES, hydrogens last)**

bond     length (Å)
N1#C2    1.157
C2-C3    1.487
C3-N4    1.449
C3-C5    1.542
C5-C6    1.504
C6:C7    1.395
C7:C8    1.390
C8:C9    1.391
C9:C10   1.390
C10:C11  1.391
C3-C12   1.519
C12-C13  1.459
C13-O14  1.438
C11:C6   1.395
O14-C12  1.420

angle      value (degrees)
N1-C2-C3   179.6
C2-C3-N4   112.4
C2-C3-C5   109.1
C2-C3-C12  107.3
N4-C3-C5   110.0
N4-C3-C12  109.5
C5-C3-C12  108.5
C3-C5-C6   113.4
C5-C6-C7   120.8
C5-C6-C11  120.3
C7-C6-C11  118.9
C6-C7-C8   120.6
C7-C8-C9   120.2
C8-C9-C10  119.7